Geometry, computed (isolated molecules, Å, at the energy minimum)

27
C11H11F3O2
F 1.955 2.170 -4.702
H 0.003 -1.642 1.079
C -0.176 0.065 -2.731
C 1.400 0.981 -4.442
H 1.334 -0.623 1.673
C -0.606 -0.053 -1.416
C -1.654 -1.619 4.661
H -0.853 -2.140 5.182
C -1.331 -1.519 3.201
C 0.030 0.649 -0.391
C 1.112 1.469 -0.710
H -0.152 1.355 1.624
H -1.726 -0.619 5.083
C 0.902 0.890 -3.031
H -1.448 -0.690 -1.180
H 1.610 2.023 0.074
H -0.680 -0.474 -3.520
H -1.494 0.343 1.077
C 1.550 1.593 -2.022
F 0.421 0.793 -5.332
O -2.030 -1.907 2.300
H -2.592 -2.145 4.789
C 0.254 -0.747 1.644
F 2.337 0.054 -4.696
H 2.384 2.237 -2.262
C -0.414 0.477 1.033
O -0.139 -0.920 3.013
SMILES: CC(=O)OCCc1ccc(C(F)(F)F)cc1

32
C13H16O3
H -3.850 1.363 1.001
H -1.396 1.719 1.016
C -3.699 -0.706 0.466
C -3.442 -3.103 -0.152
O 1.296 -1.026 0.151
H -1.845 -4.429 0.390
C -1.807 0.749 0.779
H 2.479 2.123 1.560
H 4.577 2.747 0.236
H -3.109 -5.140 -0.639
C 2.331 1.320 0.839
H 2.607 0.929 -1.228
H -0.773 -2.356 -0.058
H 4.840 1.043 -0.150
C -2.843 -1.769 0.165
C 0.531 -0.148 0.467
C -2.516 -4.253 -0.450
O 0.912 1.077 0.852
H 1.032 2.856 -1.061
O -4.648 -3.247 -0.163
C 4.328 1.951 -0.468
C -1.468 -1.562 0.171
C -0.949 -0.306 0.479
H 4.720 2.236 -1.443
H 2.300 3.830 -0.316
C -3.183 0.544 0.770
H 2.463 3.302 -1.991
H -4.765 -0.886 0.456
H 2.845 0.423 1.176
C 2.109 3.005 -1.005
C 2.820 1.744 -0.533
H -1.898 -4.030 -1.320
SMILES: CC(=O)c1cccc(C(=O)OCC(C)C)c1

19
C6H9NO3
C -0.240 -0.145 -0.307
H -0.558 -0.772 -1.147
C 1.758 -1.760 0.205
C -1.150 1.892 0.993
H 2.595 -1.410 0.801
C -1.884 1.844 -0.320
O 0.134 -1.231 1.801
H -0.139 2.274 0.987
O 2.788 -0.525 -1.460
H 1.613 -2.829 0.314
C -1.396 0.576 0.318
O 1.590 -2.237 -2.053
C 0.488 -1.035 0.666
H -1.363 2.193 -1.199
H 0.479 0.565 -0.727
N 2.084 -1.494 -1.218
H -1.714 2.116 1.884
H -2.141 -0.060 0.774
H -2.945 2.038 -0.314
SMILES: O=C(CC1CC1)C[N+](=O)[O-]

20
C6H10N2O2
C 0.757 -1.205 1.203
C 0.246 1.604 0.602
H -0.826 1.784 0.513
C -1.533 -1.644 1.007
H 1.243 2.094 -1.836
C -0.666 1.354 -2.265
C 0.931 -0.665 -0.214
N 0.708 0.669 -0.409
H 0.445 1.220 1.594
C 0.706 1.148 -1.772
H -1.597 -1.280 -0.022
H -2.472 -1.449 1.514
H 0.970 -2.274 1.139
N -1.757 1.521 -2.610
H 1.474 -0.740 1.878
H 1.202 0.407 -2.394
O 1.259 -1.408 -1.124
H 0.774 2.548 0.473
H -1.342 -2.719 0.987
O -0.523 -0.967 1.736
SMILES: COCC(=O)N(C)CC#N

41
C14H21N3O3
H 1.092 -2.210 2.573
C -0.245 4.572 0.056
O -2.589 1.112 -4.085
H 0.483 4.985 0.747
H 2.404 -3.240 -0.796
H 0.361 -2.037 -1.396
H -1.165 -1.036 3.307
C 1.062 -1.566 -0.703
O 1.447 3.042 -0.665
H 1.671 -4.287 1.350
C 1.056 -3.523 0.872
H -2.048 -0.543 -5.183
C 0.347 -2.681 1.925
C 1.034 0.195 1.187
H 1.385 1.078 0.655
H 0.312 -4.046 0.264
H -1.214 4.488 0.544
N -0.962 -0.205 -3.381
H 1.924 -0.326 1.541
C 0.242 -0.755 0.292
H -1.660 2.556 -0.544
N -0.694 2.299 -0.651
C 0.266 3.247 -0.448
H 2.704 -2.180 0.564
H 0.630 0.520 3.307
H -1.958 -0.142 2.017
C -0.411 1.021 -1.243
N -2.126 1.665 -2.887
H -0.336 5.251 -0.790
C 1.911 -2.641 -0.030
C -0.538 -1.605 1.297
H -0.350 1.503 2.241
H -0.271 -3.307 2.571
H 0.657 1.009 -1.461
O -0.804 -0.039 -0.414
C -1.178 0.850 -2.522
C -1.845 0.025 -4.292
H -1.374 -2.084 0.783
C -1.010 -0.575 2.331
H 1.697 -0.904 -1.296
C 0.090 0.515 2.361
SMILES: CC(=O)N[C@@H](O[C@]12CCCC[C@H]1CCC2)c1ncon1